One bond to hydrogen stretched or pressed, calculated positions (Å) and forces (eV/Å, ±0.009). Atoms in the order of the SMILES, hydrogens last

| molecule | bond | relaxed length (Å) | length (Å) | force on H, away from its neighbour (eV/Å) | energy above the relaxed shape (eV) |
| --- | --- | --- | --- | --- | --- |
| CC#CCC(=O)SCC | C1–H12 | 1.09 | 0.95 | 6.38 | 0.36 |

CC#CCC(=O)SCC

19
positions, forces
C 3.02 0.94 -2.15 2.06 -4.13 3.92
C 1.96 -0.01 -1.81 0.02 -0.07 0.05
C 1.09 -0.79 -1.54 -0.03 -0.02 0.01
C 0.01 -1.71 -1.17 0.01 -0.01 0.01
C -0.97 -1.03 -0.23 -0.01 0.00 -0.01
O -1.94 -0.42 -0.63 0.00 0.00 0.01
S -0.54 -1.20 1.47 -0.01 0.00 -0.01
C -1.84 -0.17 2.20 0.00 -0.01 -0.01
C -1.52 1.31 2.12 -0.02 0.01 -0.01
H 3.86 0.43 -2.60 0.04 -0.07 0.07
H 3.37 1.46 -1.25 0.04 -0.08 0.06
H 2.70 1.60 -2.76 -2.14 4.37 -4.12
H 0.43 -2.60 -0.69 -0.01 0.01 0.00
H -0.54 -2.02 -2.06 0.00 0.00 0.00
H -1.93 -0.51 3.23 0.00 0.00 0.01
H -2.76 -0.41 1.67 0.01 0.00 0.00
H -1.41 1.62 1.08 0.00 0.00 0.01
H -0.60 1.54 2.65 0.01 0.00 0.00
H -2.33 1.89 2.56 0.01 0.00 0.00